Reaction enthalpies from bond strengths, computed (isolated molecules, 298.15 K, bond dissociation enthalpies in kJ/mol, from a machine-learned potential, ±2 kJ/mol)

C#Cc1cnc(C(=O)OC)nc1 + C → C#Cc1cnc(C(C)=O)nc1 + CO: ΔH 51.1 kJ/mol
  broken: C-O in C#Cc1cnc(C(=O)OC)nc1 412.3, C-H in C 438.0
  formed: C-C in C#Cc1cnc(C(C)=O)nc1 361.1, O-H in CO 438.1

CC(=O)NC1COC([N+](=O)[O-])C1 + S → CS + O=CNC1COC([N+](=O)[O-])C1: ΔH 47.0 kJ/mol
  broken: C-C in CC(=O)NC1COC([N+](=O)[O-])C1 375.1, S-H in S 380.5
  formed: C-S in CS 311.1, C-H in O=CNC1COC([N+](=O)[O-])C1 397.5